Vibrations (calculated, gas phase, harmonic)

COCC=C=CCc1cccs1, C10H12OS:

Harmonic vibrations (cm^-1): 27, 40, 72, 76, 111, 158, 194, 202, 251, 287, 320, 372, 464, 501, 529, 539, 575, 652, 705, 707, 738, 763, 846, 866, 884, 903, 914, 947, 958, 996, 1059, 1076, 1096, 1132, 1151, 1166, 1185, 1219, 1225, 1275, 1290, 1314, 1350, 1388, 1396, 1455, 1477, 1483, 1486, 1495, 1499, 1514, 1582, 2026, 3002, 3010, 3035, 3070, 3073, 3092, 3138, 3144, 3147, 3206, 3224, 3253
Zero-point energy: 5.290 eV
Entropy at 298.15 K (vibrations below 60 cm^-1 counted as 60): 467.6 J/(mol K)
Rotational constants (GHz): 1.059, 0.664, 0.492

C[C@H]([C@H]1CC[C@@]2(C(C)(C)C)CCCN[C@H]12)n1cnnn1, C15H27N5:

Harmonic vibrations (cm^-1): 23, 56, 57, 77, 99, 147, 179, 210, 216, 234, 236, 261, 265, 290, 312, 319, 323, 342, 351, 371, 395, 409, 419, 432, 444, 456, 476, 516, 535, 571, 617, 648, 679, 695, 724, 739, 758, 788, 846, 861, 868, 891, 897, 926, 942, 944, 955, 963, 967, 980, 983, 998, 1031, 1040, 1043, 1046, 1061, 1091, 1106, 1121, 1123, 1128, 1132, 1158, 1160, 1187, 1198, 1211, 1220, 1226, 1232, 1247, 1251, 1257, 1276, 1295, 1303, 1311, 1320, 1322, 1341, 1358, 1364, 1371, 1382, 1385, 1401, 1406, 1410, 1419, 1429, 1438, 1466, 1477, 1484, 1486, 1488, 1493, 1498, 1500, 1506, 1508, 1512, 1512, 1517, 1521, 1531, 1534, 2800, 2912, 3013, 3026, 3033, 3040, 3046, 3048, 3052, 3052, 3054, 3076, 3087, 3097, 3100, 3104, 3108, 3110, 3115, 3122, 3122, 3135, 3141, 3143, 3170, 3286, 3566
Zero-point energy: 11.473 eV
Entropy at 298.15 K (vibrations below 60 cm^-1 counted as 60): 567.4 J/(mol K)
Rotational constants (GHz): 0.576, 0.268, 0.229

C#CC/C=C\c1cccc(C=O)c1, C12H10O:

Harmonic vibrations (cm^-1): 38, 49, 83, 119, 139, 197, 223, 247, 281, 343, 395, 438, 446, 464, 487, 592, 649, 654, 657, 663, 709, 753, 792, 827, 918, 929, 942, 948, 974, 993, 1008, 1015, 1025, 1048, 1104, 1179, 1184, 1220, 1255, 1277, 1328, 1329, 1349, 1409, 1437, 1470, 1483, 1523, 1627, 1652, 1697, 1756, 2174, 2933, 3050, 3094, 3153, 3174, 3177, 3179, 3197, 3211, 3461
Zero-point energy: 4.905 eV
Entropy at 298.15 K (vibrations below 60 cm^-1 counted as 60): 453.9 J/(mol K)
Rotational constants (GHz): 1.099, 0.571, 0.390